Geometry and vibrations, computed (gas phase, Å, at the energy minimum)

Cc1ccc([P@@H]Cc2ccc(N)cc2)cc1, C14H16NP

Harmonic vibrations (cm^-1): 19, 30, 38, 47, 77, 83, 143, 198, 230, 265, 299, 323, 357, 360, 376, 400, 407, 415, 472, 504, 536, 625, 633, 647, 647, 656, 714, 725, 759, 785, 812, 820, 827, 845, 854, 857, 872, 946, 954, 965, 966, 985, 1009, 1033, 1040, 1064, 1088, 1126, 1131, 1142, 1162, 1198, 1206, 1219, 1243, 1258, 1302, 1303, 1337, 1338, 1357, 1417, 1426, 1458, 1471, 1496, 1499, 1536, 1557, 1606, 1632, 1650, 1656, 1674, 2400, 3038, 3042, 3094, 3104, 3126, 3160, 3160, 3164, 3166, 3178, 3178, 3181, 3186, 3563, 3665
Zero-point energy: 7.161 eV
Entropy at 298.15 K (vibrations below 60 cm^-1 counted as 60): 526.1 J/(mol K)
Rotational constants (GHz): 0.628, 0.371, 0.263

32
Cc1ccc([P@@H]Cc2ccc(N)cc2)cc1 C14H16NP
H -4.729 -0.536 0.449
H 0.370 -2.544 1.112
H -2.073 -0.530 -1.970
C 2.049 -2.156 -0.165
H 2.949 -4.101 -0.031
H -1.791 2.910 1.554
C 2.816 0.141 -0.167
H 0.147 -0.219 1.880
P 1.703 2.255 1.237
C -2.015 0.224 -1.195
H -3.781 1.479 1.401
C 0.443 2.864 0.000
H 0.967 2.928 -0.955
C 2.194 -3.580 -0.622
H 3.517 0.887 -0.520
C 2.921 -1.168 -0.622
H -4.081 -1.290 -0.879
N -4.226 -0.409 -0.414
C 0.941 -0.481 1.193
H 0.793 2.066 2.302
C -3.067 0.365 -0.291
C -0.789 2.025 -0.126
C 1.062 -1.793 0.750
C -1.846 2.158 0.775
C 1.820 0.507 0.742
H -0.085 0.904 -1.812
H 3.695 -1.428 -1.333
C -0.896 1.042 -1.109
H 2.503 -3.628 -1.665
C -2.969 1.346 0.698
H 0.199 3.886 0.298
H 1.258 -4.124 -0.515

CC(=O)c1cccc(C(C)C)c1, C11H14O

Harmonic vibrations (cm^-1): 33, 47, 111, 132, 164, 178, 236, 244, 266, 311, 321, 365, 418, 466, 468, 537, 571, 596, 646, 702, 712, 807, 832, 920, 929, 935, 946, 975, 982, 997, 1016, 1047, 1090, 1101, 1114, 1142, 1178, 1190, 1233, 1285, 1310, 1345, 1352, 1379, 1396, 1403, 1422, 1475, 1478, 1488, 1493, 1498, 1510, 1512, 1524, 1633, 1650, 1744, 3033, 3033, 3035, 3047, 3108, 3113, 3115, 3118, 3118, 3166, 3171, 3191, 3192, 3208
Zero-point energy: 6.045 eV
Entropy at 298.15 K (vibrations below 60 cm^-1 counted as 60): 451.6 J/(mol K)
Rotational constants (GHz): 1.546, 0.601, 0.478

26
CC(=O)c1cccc(C(C)C)c1 C11H14O
C 0.132 2.948 0.693
H -2.547 1.697 -1.123
O -0.408 -2.018 2.429
H -0.228 3.975 0.758
H 1.402 -2.791 -1.014
H 0.244 -4.274 0.431
H 1.214 2.968 0.567
H -2.342 1.695 0.628
H 0.774 1.133 -2.587
C -2.061 2.208 -0.293
C 0.656 0.420 -1.781
C -0.142 -0.121 0.409
C -0.001 0.813 -0.614
C 0.167 -2.368 1.417
H 1.781 -3.751 1.107
H -2.445 3.226 -0.241
H 0.490 -4.318 2.191
H 1.665 -1.152 -2.836
C 1.158 -0.869 -1.924
H -0.087 2.455 1.641
C 0.705 -3.770 1.280
C -0.543 2.215 -0.465
C 1.010 -1.791 -0.896
H -0.642 0.134 1.334
C 0.356 -1.417 0.279
H -0.309 2.751 -1.389

O=C(OCS)C(O)O, C3H6O4S

Harmonic vibrations (cm^-1): 53, 73, 110, 198, 252, 268, 317, 345, 375, 442, 479, 596, 692, 730, 803, 816, 911, 983, 1070, 1088, 1139, 1226, 1266, 1304, 1322, 1372, 1411, 1468, 1515, 1798, 2716, 3088, 3112, 3186, 3759, 3833
Zero-point energy: 2.735 eV
Entropy at 298.15 K (vibrations below 60 cm^-1 counted as 60): 394.3 J/(mol K)
Rotational constants (GHz): 4.152, 0.863, 0.786

14
O=C(OCS)C(O)O C3H6O4S
H -1.355 -1.012 -1.376
S 1.691 2.541 -0.657
C 0.353 2.052 0.434
H -2.327 -2.250 0.335
H 0.741 1.774 1.408
H 0.612 -2.511 -0.144
O -1.752 -1.524 0.587
O -0.115 -2.461 -0.776
C 0.087 -0.231 0.038
C -0.843 -1.327 -0.467
O 1.173 -0.468 0.503
O -0.452 0.980 -0.078
H -0.321 2.896 0.513
H 2.509 1.540 -0.320

C[Si](C)(C[N+](=O)[O-])C1[C@@H]2CCCCC[C@@H]12, C11H21NO2Si

Harmonic vibrations (cm^-1): 25, 48, 60, 78, 90, 110, 136, 151, 161, 172, 184, 194, 210, 258, 278, 298, 326, 354, 406, 456, 472, 509, 518, 568, 632, 693, 697, 717, 731, 740, 756, 775, 781, 833, 850, 855, 860, 874, 898, 921, 927, 946, 960, 995, 1020, 1036, 1063, 1094, 1112, 1131, 1140, 1196, 1219, 1222, 1223, 1231, 1268, 1278, 1289, 1292, 1297, 1309, 1344, 1354, 1371, 1377, 1384, 1403, 1405, 1449, 1457, 1462, 1468, 1471, 1485, 1486, 1494, 1499, 1502, 1505, 1593, 3013, 3023, 3024, 3027, 3030, 3033, 3055, 3062, 3067, 3072, 3073, 3085, 3100, 3104, 3108, 3112, 3114, 3115, 3133, 3144, 3160
Zero-point energy: 8.436 eV
Entropy at 298.15 K (vibrations below 60 cm^-1 counted as 60): 554.2 J/(mol K)
Rotational constants (GHz): 0.780, 0.385, 0.309

36
C[Si](C)(C[N+](=O)[O-])C1[C@@H]2CCCCC[C@@H]12 C11H21NO2Si
C 0.060 -1.228 0.259
H -0.264 0.909 2.686
H -1.466 0.719 -2.161
H -1.523 -4.113 -0.533
H -3.414 -0.447 -1.494
O -0.265 3.549 -0.788
H 2.726 2.557 -0.801
C -2.529 -0.751 -0.933
H 0.364 -3.286 0.911
C 1.129 -0.210 -0.113
H -0.583 -0.891 1.068
C -1.406 0.289 -1.161
H -0.858 2.044 1.465
O 0.863 2.503 -2.316
H 3.853 0.811 1.308
H 2.027 -0.620 -0.568
H -2.819 -0.737 0.121
C 2.998 1.039 1.944
H 2.872 0.209 2.641
H 3.237 1.930 2.528
H -3.136 -2.723 -1.494
H -2.020 -2.973 0.696
H 0.644 -2.981 -0.801
H -1.526 1.117 -0.462
C -1.457 -3.063 -0.239
C 0.013 -2.712 0.050
Si 1.445 1.275 0.939
C 1.826 2.744 -0.221
C -0.100 -0.436 -0.984
H 0.302 2.578 2.675
C 0.017 1.740 2.037
H -1.642 -2.247 -2.250
H 0.167 -1.005 -1.866
H 1.921 3.664 0.352
C -2.188 -2.214 -1.304
N 0.731 2.959 -1.191

CC(C)(C)c1ncccc1CO, C10H15NO

Harmonic vibrations (cm^-1): 37, 90, 118, 170, 215, 216, 242, 279, 289, 304, 319, 335, 357, 385, 407, 461, 529, 553, 573, 614, 707, 793, 810, 824, 874, 948, 953, 964, 969, 988, 1011, 1041, 1051, 1063, 1089, 1120, 1162, 1206, 1216, 1234, 1245, 1259, 1298, 1314, 1380, 1401, 1405, 1411, 1431, 1468, 1480, 1482, 1489, 1493, 1504, 1514, 1523, 1528, 1610, 1635, 3035, 3038, 3042, 3068, 3105, 3108, 3116, 3117, 3132, 3143, 3149, 3168, 3198, 3213, 3834
Zero-point energy: 6.376 eV
Entropy at 298.15 K (vibrations below 60 cm^-1 counted as 60): 446.7 J/(mol K)
Rotational constants (GHz): 1.176, 0.878, 0.573

27
CC(C)(C)c1ncccc1CO C10H15NO
H -1.961 1.429 2.413
H 0.262 1.249 -2.224
H -0.333 -1.165 -2.712
C 1.938 -0.974 -0.140
C 0.759 -0.449 -0.971
C -2.820 -0.249 1.380
H 1.400 1.394 1.061
H 1.420 1.657 -0.958
H 0.206 2.628 0.703
H 2.815 -1.088 -0.778
H 1.401 -1.528 -2.707
H 0.283 -2.451 -1.688
C -2.573 -1.183 0.389
C 1.113 0.879 -1.651
C 0.390 1.725 1.285
H 1.693 -1.952 0.276
C -0.483 -0.311 -0.084
H -3.751 -0.252 1.927
C -1.828 0.681 1.644
C -0.635 0.666 0.926
H -3.305 -1.942 0.144
H 2.209 -0.318 0.685
H 0.502 1.377 3.193
C 0.506 -1.465 -2.087
N -1.445 -1.212 -0.321
O 0.300 2.135 2.640
H 1.938 0.717 -2.345

CC/C=C\C(F)(F)F, C5H7F3

Harmonic vibrations (cm^-1): 32, 62, 169, 197, 241, 330, 359, 484, 505, 558, 608, 713, 744, 810, 835, 907, 998, 1037, 1099, 1107, 1173, 1209, 1256, 1296, 1306, 1354, 1415, 1451, 1500, 1508, 1518, 1718, 3042, 3049, 3110, 3128, 3131, 3155, 3216
Zero-point energy: 3.120 eV
Entropy at 298.15 K (vibrations below 60 cm^-1 counted as 60): 378.3 J/(mol K)
Rotational constants (GHz): 3.879, 1.228, 1.175

15
CC/C=C\C(F)(F)F C5H7F3
F 1.841 -1.027 0.523
H -2.167 0.727 1.447
C 1.938 -0.372 -0.645
H -0.723 1.825 -0.505
H -0.796 -0.222 2.020
H 1.633 1.770 -0.908
F 1.617 -1.255 -1.603
F 3.229 -0.064 -0.814
C -1.616 -0.202 1.304
H -2.287 -1.030 1.527
C 1.094 0.862 -0.686
C -1.082 -0.308 -0.124
C -0.220 0.865 -0.463
H -1.922 -0.328 -0.822
H -0.539 -1.241 -0.251